Calculated conformers (isolated molecules, atoms numbered as in the SMILES, hydrogens last, ±0.1 kcal/mol)

C#C[C@]1(C(C)(C)C[C@@H](C)CNC)CCC[C@@H]1F:

conformer: shape | ΔE (kcal/mol)
1: C2-C3-C4-C5 -55°; C3-C4-C7-C8 -171°; C4-C7-C8-C9 98°; C7-C8-C10-N11 64°; C8-C10-N11-C12 -178° | 0.00
2: C2-C3-C4-C5 174°; C3-C4-C7-C8 -179°; C4-C7-C8-C9 107°; C7-C8-C10-N11 70°; C8-C10-N11-C12 -174° | 0.24
3: C2-C3-C4-C5 49°; C3-C4-C7-C8 168°; C4-C7-C8-C9 139°; C7-C8-C10-N11 169°; C8-C10-N11-C12 179° | 0.34
4: C2-C3-C4-C5 51°; C3-C4-C7-C8 -179°; C4-C7-C8-C9 101°; C7-C8-C10-N11 64°; C8-C10-N11-C12 80° | 0.44
5: C2-C3-C4-C5 59°; C3-C4-C7-C8 -177°; C4-C7-C8-C9 101°; C7-C8-C10-N11 68°; C8-C10-N11-C12 70° | 0.92

NCCCCCF:

1: H8-N1-C2-C3 71°; N1-C2-C3-C4 -63°; C2-C3-C4-C5 -176°; C3-C4-C5-C6 179°; C4-C5-C6-F7 -62° | 0.00
2: H8-N1-C2-C3 62°; N1-C2-C3-C4 55°; C2-C3-C4-C5 59°; C3-C4-C5-C6 175°; C4-C5-C6-F7 -63° | 0.09
3: H8-N1-C2-C3 61°; N1-C2-C3-C4 -64°; C2-C3-C4-C5 -179°; C3-C4-C5-C6 -179°; C4-C5-C6-F7 63° | 0.19
4: H8-N1-C2-C3 -70°; N1-C2-C3-C4 60°; C2-C3-C4-C5 60°; C3-C4-C5-C6 178°; C4-C5-C6-F7 64° | 0.49
5: H8-N1-C2-C3 179°; N1-C2-C3-C4 179°; C2-C3-C4-C5 66°; C3-C4-C5-C6 177°; C4-C5-C6-F7 -62° | 0.58

CS[C@H]1C[C@H](O)C[C@H](CN[C@H]2CCCCS2)C1:

1: C1-S2-C3-C4 165°; C4-C5-O6-H25 179°; C7-C8-C9-N10 -63°; C8-C9-N10-C11 -173°; C9-N10-C11-C12 174°; S2 on C3 axial; O6 on C5 equatorial; C9 on C8 equatorial; N10 on C11 equatorial | 0.00
2: C1-S2-C3-C4 166°; C4-C5-O6-H25 62°; C7-C8-C9-N10 -64°; C8-C9-N10-C11 168°; C9-N10-C11-C12 163°; S2 on C3 axial; O6 on C5 equatorial; C9 on C8 equatorial; N10 on C11 axial | 0.72
3: C1-S2-C3-C4 73°; C4-C5-O6-H25 66°; C7-C8-C9-N10 59°; C8-C9-N10-C11 69°; C9-N10-C11-C12 157°; S2 on C3 axial; O6 on C5 equatorial; C9 on C8 equatorial; N10 on C11 equatorial | 1.30
4: C1-S2-C3-C4 72°; C4-C5-O6-H25 -118°; C7-C8-C9-N10 -64°; C8-C9-N10-C11 158°; C9-N10-C11-C12 163°; hydrogen bond O6-H···N10 1.87 Å | 1.41
5: C1-S2-C3-C4 66°; C4-C5-O6-H25 -176°; C7-C8-C9-N10 66°; C8-C9-N10-C11 -165°; C9-N10-C11-C12 -46°; S2 on C3 axial; O6 on C5 equatorial; C9 on C8 equatorial; N10 on C11 equatorial | 2.93

CS[C@H]1C[C@H](O)C[C@H](CN[C@@H]2CCCCS2)C1:

1: C1-S2-C3-C4 168°; C4-C5-O6-H25 63°; C7-C8-C9-N10 -178°; C8-C9-N10-C11 -50°; C9-N10-C11-C12 -70°; S2 on C3 axial; O6 on C5 equatorial; C9 on C8 equatorial; N10 on C11 equatorial | 0.00
2: C1-S2-C3-C4 170°; C4-C5-O6-H25 57°; C7-C8-C9-N10 59°; C8-C9-N10-C11 178°; C9-N10-C11-C12 -171°; S2 on C3 equatorial; O6 on C5 axial; C9 on C8 axial; N10 on C11 axial | 0.03
3: C1-S2-C3-C4 168°; C4-C5-O6-H25 63°; C7-C8-C9-N10 -84°; C8-C9-N10-C11 76°; C9-N10-C11-C12 178°; S2 on C3 axial; O6 on C5 equatorial; C9 on C8 equatorial; N10 on C11 equatorial | 0.79
4: C1-S2-C3-C4 173°; C4-C5-O6-H25 178°; C7-C8-C9-N10 171°; C8-C9-N10-C11 164°; C9-N10-C11-C12 46°; S2 on C3 axial; O6 on C5 equatorial; C9 on C8 equatorial; N10 on C11 equatorial | 1.13
5: C1-S2-C3-C4 71°; C4-C5-O6-H25 176°; C7-C8-C9-N10 59°; C8-C9-N10-C11 176°; C9-N10-C11-C12 -81°; S2 on C3 axial; O6 on C5 equatorial; C9 on C8 equatorial; N10 on C11 equatorial | 1.32

CS[C@H]1C[C@H](O)C[C@@H](CN[C@H]2CCCCS2)C1:

1: C1-S2-C3-C4 172°; C4-C5-O6-H25 59°; C7-C8-C9-N10 -179°; C8-C9-N10-C11 -108°; C9-N10-C11-C12 167°; S2 on C3 equatorial; O6 on C5 axial; C9 on C8 equatorial; N10 on C11 equatorial | 0.00
2: C1-S2-C3-C4 -63°; C4-C5-O6-H25 60°; C7-C8-C9-N10 180°; C8-C9-N10-C11 51°; C9-N10-C11-C12 64°; S2 on C3 equatorial; O6 on C5 axial; C9 on C8 equatorial; N10 on C11 axial | 0.73
3: C1-S2-C3-C4 68°; C4-C5-O6-H25 -69°; C7-C8-C9-N10 -177°; C8-C9-N10-C11 68°; C9-N10-C11-C12 156°; S2 on C3 equatorial; O6 on C5 axial; C9 on C8 equatorial; N10 on C11 equatorial | 0.92
4: C1-S2-C3-C4 -65°; C4-C5-O6-H25 -68°; C7-C8-C9-N10 -177°; C8-C9-N10-C11 68°; C9-N10-C11-C12 156°; S2 on C3 equatorial; O6 on C5 axial; C9 on C8 equatorial; N10 on C11 equatorial | 1.59
5: C1-S2-C3-C4 172°; C4-C5-O6-H25 177°; C7-C8-C9-N10 -173°; C8-C9-N10-C11 179°; C9-N10-C11-C12 77°; S2 on C3 equatorial; O6 on C5 axial; C9 on C8 equatorial; N10 on C11 equatorial | 1.98

CS[C@H]1C[C@H](O)C[C@@H](CN[C@@H]2CCCCS2)C1:

1: C1-S2-C3-C4 171°; C4-C5-O6-H25 60°; C7-C8-C9-N10 60°; C8-C9-N10-C11 167°; C9-N10-C11-C12 -78°; S2 on C3 equatorial; O6 on C5 axial; C9 on C8 equatorial; N10 on C11 axial | 0.00
2: C1-S2-C3-C4 -63°; C4-C5-O6-H25 -64°; C7-C8-C9-N10 61°; C8-C9-N10-C11 170°; C9-N10-C11-C12 -175°; S2 on C3 equatorial; O6 on C5 axial; C9 on C8 equatorial; N10 on C11 equatorial | 0.76
3: C1-S2-C3-C4 -66°; C4-C5-O6-H25 177°; C7-C8-C9-N10 -56°; C8-C9-N10-C11 -52°; C9-N10-C11-C12 -66°; S2 on C3 equatorial; O6 on C5 axial; C9 on C8 equatorial; N10 on C11 equatorial | 2.16
4: C1-S2-C3-C4 -65°; C4-C5-O6-H25 59°; C7-C8-C9-N10 -177°; C8-C9-N10-C11 175°; C9-N10-C11-C12 -82°; S2 on C3 equatorial; O6 on C5 axial; C9 on C8 equatorial; N10 on C11 equatorial | 2.46
5: C1-S2-C3-C4 -69°; C4-C5-O6-H25 178°; C7-C8-C9-N10 61°; C8-C9-N10-C11 -180°; C9-N10-C11-C12 -77°; S2 on C3 equatorial; O6 on C5 axial; C9 on C8 equatorial; N10 on C11 equatorial | 2.54